# Heats of reaction (computed, gas phase, 298.15 K, ±3 kJ/mol)

reaction	type	heat of reaction (kJ/mol)
O=[N+]([O-])C1C=CCC1 + hydrogen chloride (Cl) = O=[N+]([O-])C1CCC(Cl)C1	addition of hydrogen chloride to the C=C bond	-59
O=[N+]([O-])C1CCC=C1Cc1ccccc1 + hydrogen chloride (Cl) = O=[N+]([O-])C1CCC(Cl)C1Cc1ccccc1	addition of hydrogen chloride to the C=C bond	-51
O=[N+]([O-])C1CCC=C1[SiH3] + hydrogen chloride (Cl) = O=[N+]([O-])C1CCC(Cl)C1[SiH3]	addition of hydrogen chloride to the C=C bond	-45
OB(O)C1=CCCC1c1ccco1 + water (O) = OB(O)C1C(O)CCC1c1ccco1	addition of water to the C=C bond	-30
OB(O)C1C=CCC1 + hydrogen chloride (Cl) = OB(O)C1CCCC1Cl	addition of hydrogen chloride to the C=C bond	-64
OB(O)C1CCC=C1C1CO1 + water (O) = OB(O)C1CCCC1(O)C1CO1	addition of water to the C=C bond	-43